Reaction energies, calculated (isolated molecules, 298.15 K, ±0.6 kcal/mol):

reaction	reaction enthalpy (kcal/mol)
C=NCNC(C)=O + [H][H] = CNCNC(C)=O	-24.5
C=NCNC(C)=O + ClCl = C=NC(Cl)NC(C)=O + Cl	-30.1
NCc1nnco1 + O[N+](=O)[O-] = NCc1nnc([N+](=O)[O-])o1 + O	-16.0
NCc1nnco1 + ClCl = NC(Cl)c1nnco1 + Cl	-30.5
CC(=O)N(C)CCF + O = CC(=O)O + CNCCF	5.3
CC(=O)N(C)CCF + ClCl = CC(=O)N(C)CC(F)Cl + Cl	-31.3